Enthalpies of homolysis (calculated, gas phase, 298.15 K, ±0.02 eV)

Cc1ccccc1CO:

| bond | radicals formed | enthalpy of homolysis (eV) |
| --- | --- | --- |
| C-H | Cc1cc[c]cc1CO + hydrogen atom, [H] | 4.898 |
| C-H | Cc1c[c]ccc1CO + hydrogen atom, [H] | 4.884 |
| C-H | Cc1[c]cccc1CO + hydrogen atom, [H] | 4.877 |
| C-H | Cc1ccc[c]c1CO + hydrogen atom, [H] | 4.872 |
| O-H | Cc1ccccc1C[O] + hydrogen atom, [H] | 4.561 |
| C-C | methyl radical, [CH3] + OCc1[c]cccc1 | 4.480 |
| C-C | Cc1[c]cccc1 + [CH2]O | 4.293 |
| C-H | [CH2]c1ccccc1CO + hydrogen atom, [H] | 3.893 |
| C-H | Cc1ccccc1[CH]O + hydrogen atom, [H] | 3.614 |
| C-O | [CH2]c1ccccc1C + hydroxyl radical, [OH] | 3.521 |

Cc1ccccc1Cl:

| bond | radicals formed | enthalpy of homolysis (eV) |
| --- | --- | --- |
| C-H | Cc1ccc[c]c1Cl + hydrogen atom, [H] | 4.952 |
| C-H | Cc1c[c]ccc1Cl + hydrogen atom, [H] | 4.908 |
| C-H | Cc1cc[c]cc1Cl + hydrogen atom, [H] | 4.906 |
| C-H | Cc1[c]cccc1Cl + hydrogen atom, [H] | 4.884 |
| C-C | methyl radical, [CH3] + Clc1[c]cccc1 | 4.587 |
| C-Cl | Cc1[c]cccc1 + chlorine atom, [Cl] | 4.232 |
| C-H | [CH2]c1ccccc1Cl + hydrogen atom, [H] | 3.915 |

Cc1ccccc1F:

| bond | radicals formed | enthalpy of homolysis (eV) |
| --- | --- | --- |
| C-F | Cc1[c]cccc1 + fluorine atom, [F] | 5.504 |
| C-H | Cc1ccc[c]c1F + hydrogen atom, [H] | 4.989 |
| C-H | Cc1c[c]ccc1F + hydrogen atom, [H] | 4.919 |
| C-H | Cc1cc[c]cc1F + hydrogen atom, [H] | 4.909 |
| C-H | Cc1[c]cccc1F + hydrogen atom, [H] | 4.894 |
| C-C | methyl radical, [CH3] + Fc1[c]cccc1 | 4.604 |
| C-H | [CH2]c1ccccc1F + hydrogen atom, [H] | 3.909 |

Cc1ccccc1N:

| bond | radicals formed | enthalpy of homolysis (eV) |
| --- | --- | --- |
| C-H | Cc1c[c]ccc1N + hydrogen atom, [H] | 4.919 |
| C-H | Cc1ccc[c]c1N + hydrogen atom, [H] | 4.898 |
| C-H | Cc1cc[c]cc1N + hydrogen atom, [H] | 4.884 |
| C-H | Cc1[c]cccc1N + hydrogen atom, [H] | 4.870 |
| C-N | Cc1[c]cccc1 + amino radical, [NH2] | 4.522 |
| C-C | methyl radical, [CH3] + Nc1[c]cccc1 | 4.515 |
| N-H | Cc1ccccc1[NH] + hydrogen atom, [H] | 3.901 |
| C-H | [CH2]c1ccccc1N + hydrogen atom, [H] | 3.877 |

Cc1ccccc1S:

| bond | radicals formed | enthalpy of homolysis (eV) |
| --- | --- | --- |
| C-H | Cc1cc[c]cc1S + hydrogen atom, [H] | 4.898 |
| C-H | Cc1c[c]ccc1S + hydrogen atom, [H] | 4.881 |
| C-H | Cc1[c]cccc1S + hydrogen atom, [H] | 4.853 |
| C-H | Cc1ccc[c]c1S + hydrogen atom, [H] | 4.852 |
| C-C | methyl radical, [CH3] + Sc1[c]cccc1 | 4.494 |
| C-H | [CH2]c1ccccc1S + hydrogen atom, [H] | 3.879 |
| C-S | Cc1[c]cccc1 + sulfanyl radical, [SH] | 3.807 |
| S-H | Cc1ccccc1[S] + hydrogen atom, [H] | 3.470 |

Fc1ccccc1Cl:

| bond | radicals formed | enthalpy of homolysis (eV) |
| --- | --- | --- |
| C-F | fluorine atom, [F] + Clc1[c]cccc1 | 5.446 |
| C-H | Fc1[c]cccc1Cl + hydrogen atom, [H] | 4.996 |
| C-H | Fc1ccc[c]c1Cl + hydrogen atom, [H] | 4.967 |
| C-H | Fc1cc[c]cc1Cl + hydrogen atom, [H] | 4.933 |
| C-H | Fc1c[c]ccc1Cl + hydrogen atom, [H] | 4.927 |
| C-Cl | Fc1[c]cccc1 + chlorine atom, [Cl] | 4.191 |

Fc1ccccc1S:

| bond | radicals formed | enthalpy of homolysis (eV) |
| --- | --- | --- |
| C-F | fluorine atom, [F] + Sc1[c]cccc1 | 5.485 |
| C-H | Fc1[c]cccc1S + hydrogen atom, [H] | 4.987 |
| C-H | Fc1c[c]ccc1S + hydrogen atom, [H] | 4.929 |
| C-H | Fc1cc[c]cc1S + hydrogen atom, [H] | 4.926 |
| C-H | Fc1ccc[c]c1S + hydrogen atom, [H] | 4.924 |
| C-S | Fc1[c]cccc1 + sulfanyl radical, [SH] | 3.897 |
| S-H | Fc1ccccc1[S] + hydrogen atom, [H] | 3.554 |

N#Cc1ccccc1F:

| bond | radicals formed | enthalpy of homolysis (eV) |
| --- | --- | --- |
| C-C | [C]#N + Fc1[c]cccc1 | 5.799 |
| C-F | N#Cc1[c]cccc1 + fluorine atom, [F] | 5.464 |
| C-H | N#Cc1ccc[c]c1F + hydrogen atom, [H] | 5.026 |
| C-H | N#Cc1[c]cccc1F + hydrogen atom, [H] | 4.980 |
| C-H | N#Cc1c[c]ccc1F + hydrogen atom, [H] | 4.957 |
| C-H | N#Cc1cc[c]cc1F + hydrogen atom, [H] | 4.918 |